Computed conformers (gas phase, atoms numbered as in the SMILES, hydrogens last, from a machine-learned potential, ±0.4 kJ/mol)

O=C(O)C/C=C/C=C\C=C/c1ccc(Cl)cc1

conformer: shape | energy above the lowest (kJ/mol)
1: O1-C2-O3-H18 -1°; O1-C2-C4-C5 -15°; C2-C4-C5-C6 -131°; C5-C6-C7-C8 179°; C7-C8-C9-C10 172° | 0.0
2: O1-C2-O3-H18 1°; O1-C2-C4-C5 11°; C2-C4-C5-C6 131°; C5-C6-C7-C8 179°; C7-C8-C9-C10 172° | 0.1
3: O1-C2-O3-H18 -4°; O1-C2-C4-C5 31°; C2-C4-C5-C6 110°; C5-C6-C7-C8 162°; C7-C8-C9-C10 -46° | 1.2
4: O1-C2-O3-H18 -1°; O1-C2-C4-C5 123°; C2-C4-C5-C6 -117°; C5-C6-C7-C8 179°; C7-C8-C9-C10 172° | 1.3

C=C(/C=C/C(=O)OC)Oc1ccccc1

1: C1-C2-C3-C4 180°; C3-C4-C5-O6 -1°; C4-C5-O7-C8 180°; C1-C2-O9-C10 -1°; C2-O9-C10-C11 -92° | 0.0
2: C1-C2-C3-C4 -178°; C3-C4-C5-O6 -177°; C4-C5-O7-C8 -180°; C1-C2-O9-C10 -1°; C2-O9-C10-C11 -87° | 3.2
3: C1-C2-C3-C4 175°; C3-C4-C5-O6 -1°; C4-C5-O7-C8 180°; C1-C2-O9-C10 110°; C2-O9-C10-C11 166° | 4.8

C=CO[C@@H](/C=C\C(=O)O)S(C)(=O)=O

1: C1-C2-O3-C4 2°; C2-O3-C4-C5 82°; O3-C4-C5-C6 -144°; C5-C6-C7-O8 15°; C6-C7-O9-H20 180° | 0.0
2: C1-C2-O3-C4 -1°; C2-O3-C4-C5 82°; O3-C4-C5-C6 -152°; C5-C6-C7-O8 18°; C6-C7-O9-H20 180° | 5.5
3: C1-C2-O3-C4 -177°; C2-O3-C4-C5 157°; O3-C4-C5-C6 -141°; C5-C6-C7-O8 -11°; C6-C7-O9-H20 -180° | 6.2